## Deprotonation enthalpies, computed (gas phase, 298.15 K, from a machine-learned potential, ±0.02 eV)

### NCCOc1cccc(Br)c1

ion formed	atom	deprotonation enthalpy (eV)
[NH-]CCOc1cccc(Br)c1	N	16.766

### NCCOc1cccc(C(=O)O)c1

ion formed	atom	deprotonation enthalpy (eV)
NCCOc1cccc(C(=O)[O-])c1	O	14.666
[NH-]CCOc1cccc(C(=O)O)c1	N	16.686

### NCCOc1cccc(C(F)(F)F)c1

ion formed	atom	deprotonation enthalpy (eV)
[NH-]CCOc1cccc(C(F)(F)F)c1	N	16.727